Enthalpies of isomers, calculated (gas phase, 298.15 K, ±1 kJ/mol)

C8H14N4O6S:

isomer	ΔH relative to the lowest isomer listed (kJ/mol)
NCOC[C@@H](c1cnon1)S(=O)(=O)NC[C@H](O)C=O	0
NCOC[C@@H](c1cnon1)S(=O)(=O)NC[C@@H](O)C=O	5

C6H9ClO:

isomer	ΔH relative to the lowest isomer listed (kJ/mol)
OC/C=C/[C@@H]1C[C@@H]1Cl	0
OC/C=C/[C@@H]1C[C@H]1Cl	1
OC/C=C\[C@@H]1C[C@H]1Cl	4
OC/C=C\[C@@H]1C[C@@H]1Cl	6

C11H10F2O3:

isomer	ΔH relative to the lowest isomer listed (kJ/mol)
O=C(/C=C(\O)C(F)F)COc1ccccc1	0
O=C(/C=C(/O)C(F)F)COc1ccccc1	34

C4H5F3O4:

isomer	ΔH relative to the lowest isomer listed (kJ/mol)
O=C[C@@H](O)[C@@H](O)OC(F)(F)F	0
O=C[C@@H](O)[C@H](O)OC(F)(F)F	2